Computed reaction enthalpies from bond strengths (gas phase, 298.15 K, bond dissociation enthalpies in kJ/mol, machine-learned potential, ±2 kJ/mol)

O=C(Cc1ccccc1)NCF + methane, C -> (2-oxopropyl)benzene, CC(=O)Cc1ccccc1 + NCF
Broken: C-N in O=C(Cc1ccccc1)NCF 405.5, C-H in methane, C 438.0
Formed: C-C in (2-oxopropyl)benzene, CC(=O)Cc1ccccc1 355.0, N-H in NCF 435.1
ΔH = 843.5 - 790.1 = 53.4 kJ/mol

CC(=O)OCC(N)CF + ammonia, N -> NC(N)CF + methyl acetate, COC(C)=O
Broken: C-C in CC(=O)OCC(N)CF 340.8, N-H in ammonia, N 448.6
Formed: C-N in NC(N)CF 342.4, C-H in methyl acetate, COC(C)=O 415.7
ΔH = 789.4 - 758.1 = 31.3 kJ/mol

C=C(C)c1cccc(CCl)c1 + hydrogen chloride, Cl -> chlorine, ClCl + C=C(C)c1cccc(C)c1
Broken: Cl-C in C=C(C)c1cccc(CCl)c1 299.9, Cl-H in hydrogen chloride, Cl 431.1
Formed: Cl-Cl in chlorine, ClCl 242.0, C-H in C=C(C)c1cccc(C)c1 374.6
ΔH = 731.0 - 616.6 = 114.4 kJ/mol